## Computed bond lengths and angles (gas phase, atoms numbered as in the SMILES, hydrogens last)

### C[S@@](=O)\C=C/C=C/C=C/C#N

| bond | length (Å) |
| --- | --- |
| C1-S2 | 1.801 |
| S2=O3 | 1.480 |
| S2-C4 | 1.770 |
| C4=C5 | 1.344 |
| C5-C6 | 1.448 |
| C6=C7 | 1.349 |
| C7-C8 | 1.441 |
| C8=C9 | 1.347 |
| C9-C10 | 1.425 |
| C10#N11 | 1.159 |

| angle | value (degrees) |
| --- | --- |
| C1-S2-O3 | 106.6 |
| C1-S2-C4 | 95.5 |
| O3-S2-C4 | 110.5 |
| S2-C4-C5 | 127.4 |
| C4-C5-C6 | 127.9 |
| C5-C6-C7 | 121.1 |
| C6-C7-C8 | 122.6 |
| C7-C8-C9 | 122.9 |
| C8-C9-C10 | 122.1 |
| C9-C10-N11 | 179.0 |

### C[S@@](=O)/C=C/C=C/C=C/C1CC1

| bond | length (Å) |
| --- | --- |
| C1-S2 | 1.800 |
| S2=O3 | 1.480 |
| S2-C4 | 1.770 |
| C4=C5 | 1.339 |
| C5-C6 | 1.445 |
| C6=C7 | 1.348 |
| C7-C8 | 1.446 |
| C8=C9 | 1.342 |
| C9-C10 | 1.477 |
| C10-C11 | 1.512 |
| C11-C12 | 1.503 |
| C12-C10 | 1.499 |

| angle | value (degrees) |
| --- | --- |
| C1-S2-O3 | 106.7 |
| C1-S2-C4 | 96.1 |
| O3-S2-C4 | 107.4 |
| S2-C4-C5 | 119.4 |
| C4-C5-C6 | 124.3 |
| C5-C6-C7 | 122.6 |
| C6-C7-C8 | 124.0 |
| C7-C8-C9 | 123.0 |
| C8-C9-C10 | 125.9 |
| C9-C10-C11 | 119.5 |
| C9-C10-C12 | 121.9 |
| C11-C10-C12 | 59.9 |
| C10-C11-C12 | 59.6 |
| C11-C12-C10 | 60.5 |

### C[S@@](=O)/C=C/C=C\C=C\C1CC1

| bond | length (Å) |
| --- | --- |
| C1-S2 | 1.800 |
| S2=O3 | 1.481 |
| S2-C4 | 1.771 |
| C4=C5 | 1.339 |
| C5-C6 | 1.447 |
| C6=C7 | 1.351 |
| C7-C8 | 1.448 |
| C8=C9 | 1.343 |
| C9-C10 | 1.477 |
| C10-C11 | 1.513 |
| C11-C12 | 1.502 |
| C12-C10 | 1.499 |

| angle | value (degrees) |
| --- | --- |
| C1-S2-O3 | 106.7 |
| C1-S2-C4 | 96.2 |
| O3-S2-C4 | 107.3 |
| S2-C4-C5 | 119.1 |
| C4-C5-C6 | 123.7 |
| C5-C6-C7 | 124.9 |
| C6-C7-C8 | 126.3 |
| C7-C8-C9 | 122.3 |
| C8-C9-C10 | 125.8 |
| C9-C10-C11 | 119.3 |
| C9-C10-C12 | 121.9 |
| C11-C10-C12 | 59.8 |
| C10-C11-C12 | 59.6 |
| C11-C12-C10 | 60.6 |